Reaction thermochemistry, computed (gas phase, 298.15 K, ±3 kJ/mol):

reaction: ΔH (kJ/mol) | ΔG (kJ/mol)
COc1coc(C(C)(C)C)n1 + chlorine, ClCl -> COc1nc(C(C)(C)C)oc1Cl + hydrogen chloride, Cl: -105 | -103
N=C(CCl)CC(N)=O + hydrogen, [H][H] -> NC(=O)CC(N)CCl: -97 | -60
CCNS(=O)(=O)CCN + chlorine, ClCl -> NCCS(=O)(=O)NCCCl + hydrogen chloride, Cl: -113 | -110
ClC(Cl)c1ccccc1 + chlorine, ClCl -> Clc1ccc(C(Cl)Cl)cc1 + hydrogen chloride, Cl: -121 | -119
CCN1CCC(Cc2ccccc2)CC1=O + chlorine, ClCl -> CCN1CCC(Cc2ccccc2)C(Cl)C1=O + hydrogen chloride, Cl: -116 | -112
O=C1CC([N+](=O)[O-])CN1C(F)(F)F + chlorine, ClCl -> O=C1CC(Cl)([N+](=O)[O-])CN1C(F)(F)F + hydrogen chloride, Cl: -100 | -97
C=Cc1cccc2ccc(SC)cc12 + 1,3-butadiene, C=CC=C -> CSc1ccc2cccc(C3CC=CCC3)c2c1: -158 | -95
CSc1nc(OC(C)=O)co1 + chlorine, ClCl -> CSc1nc(OC(=O)CCl)co1 + hydrogen chloride, Cl: -93 | -90